Computed bond dissociation enthalpy by substituent (isolated molecules, 298.15 K, from a machine-learned potential, ±2 kJ/mol):

substituent     molecule                     product                               bond dissociation enthalpy (kJ/mol)
acetoxy         CC(=O)OCCCCO[N+](=O)[O-]     CC(=O)OCC[CH]CO[N+](=O)[O-] + [H]     416.4
acetyl          CC(=O)CCCCO[N+](=O)[O-]      CC(=O)CC[CH]CO[N+](=O)[O-] + [H]      415.3
bromo           O=[N+]([O-])OCCCCBr          O=[N+]([O-])OC[CH]CCBr + [H]          419.5
aminomethyl     NCCCCCO[N+](=O)[O-]          NCCC[CH]CO[N+](=O)[O-] + [H]          416.4
isopropyl       CC(C)CCCCO[N+](=O)[O-]       CC(C)CC[CH]CO[N+](=O)[O-] + [H]       415.6
methylsulfonyl  CS(=O)(=O)CCCCO[N+](=O)[O-]  CS(=O)(=O)CC[CH]CO[N+](=O)[O-] + [H]  416.4
H               CCCCO[N+](=O)[O-]            CC[CH]CO[N+](=O)[O-] + [H]            416.2
methyl          CCCCCO[N+](=O)[O-]           CCC[CH]CO[N+](=O)[O-] + [H]           417.4

substituent     molecule                        product                                bond dissociation enthalpy (kJ/mol)
isopropenyl     C=C(C)CC(=O)CC(O)c1ccc(C#N)cc1  C=C(C)C[C]=O + [CH2]C(O)c1ccc(C#N)cc1  366.6
bromo           N#Cc1ccc(C(O)CC(=O)CBr)cc1      [CH2]C(O)c1ccc(C#N)cc1 + O=[C]CBr      361.6
difluoromethyl  N#Cc1ccc(C(O)CC(=O)CC(F)F)cc1   [CH2]C(O)c1ccc(C#N)cc1 + O=[C]CC(F)F   368.8
mercapto        N#Cc1ccc(C(O)CC(=O)CS)cc1       [CH2]C(O)c1ccc(C#N)cc1 + O=[C]CS       367.5
H               CC(=O)CC(O)c1ccc(C#N)cc1        C[C]=O + [CH2]C(O)c1ccc(C#N)cc1        364.9
aminomethyl     N#Cc1ccc(C(O)CC(=O)CCN)cc1      [CH2]C(O)c1ccc(C#N)cc1 + NCC[C]=O      367.9
fluoro          N#Cc1ccc(C(O)CC(=O)CF)cc1       [CH2]C(O)c1ccc(C#N)cc1 + O=[C]CF       369.4